## Proton affinities of COC(=O)c1cnccc1N(C)C (calculated, gas phase, 298.15 K, machine-learned potential, ±0.6 kcal/mol)

ion formed	atom	proton affinity (kcal/mol)
COC(=O)c1c[nH+]ccc1N(C)C	N	237.8
COC(=O)c1cnccc1[NH+](C)C	N	229.5